## Enthalpies of isomers (calculated, gas phase, 298.15 K, ±0.2 kcal/mol)

### C11H21N3

| isomer | enthalpy above the lowest of these (kcal/mol) |
| --- | --- |
| C1C[C@H]2[C@H]3CNCN[C@@H]3CCN[C@@H]2C1 | 0.8 |
| C1C[C@H]2[C@H]3CNCN[C@H]3CCN[C@H]2C1 | 1.5 |
| C1C[C@H]2[C@H]3CNCN[C@@H]3CCN[C@H]2C1 | 0.0 |
| C1C[C@H]2[C@H]3CNCN[C@H]3CCN[C@@H]2C1 | 3.8 |

### C8H14N2O2S2

| isomer | enthalpy above the lowest of these (kcal/mol) |
| --- | --- |
| C[C@]1(S(C)(=O)=O)C[C@@H](C#N)SCCN1 | 0.0 |
| C[C@]1(S(C)(=O)=O)C[C@H](C#N)SCCN1 | 1.0 |

### C10H14O3

| isomer | enthalpy above the lowest of these (kcal/mol) |
| --- | --- |
| COC/C=C/C=C/C=C\OC(C)=O | 0.0 |
| COC/C=C/C=C\C=C\OC(C)=O | 1.3 |
| COC/C=C/C=C\C=C/OC(C)=O | 1.2 |
| COC/C=C/C=C/C=C/OC(C)=O | 0.1 |

### C7H10O2S

| isomer | enthalpy above the lowest of these (kcal/mol) |
| --- | --- |
| C[S@](=O)C=C=CC[C@@H]1CO1 | 1.5 |
| C[S@](=O)C=C=CC[C@H]1CO1 | 0.0 |